## Isomers (calculated, isolated molecules, 298.15 K)

### C7H11ClO2 (±1.9 kJ/mol)

isomer: enthalpy above the lowest of these (kJ/mol)
C=CO[C@H](/C=C/CCl)CO: 181.1
C=CC[C@H](CCl)OC(C)=O: 34.5
CC(C)C(=O)CC(=O)CCl: 26.5
O=C1CC[C@H](CO)C[C@H]1Cl: 17.5
C=C(C)C[C@H](CCl)C(=O)O: 0.0

### C14H11FO3 (±3 kJ/mol)

O=C(Cc1ccc(F)cc1)C(=O)Cc1ccco1: 30.0
O=C(/C=C/c1ccco1)OCc1ccc(F)cc1: 18.8
O=C(/C=C(\O)c1ccc(F)cc1)Cc1ccco1: 0.0

### C8H14N2O3 (±1 kJ/mol)

CO/C(CNC(C)=O)=N\C[C@H]1CO1: 16.5
CO/C(CNC(C)=O)=N/C[C@H]1CO1: 0.0